**Conformers, computed (gas phase, atoms numbered as in the SMILES, hydrogens last, ±0.4 kJ/mol)**

C=C/C=C(/C(=O)C(F)F)[Si](C)(C)C:

conformer,shape,energy above the lowest (kJ/mol)
1,C1-C2-C3-C4 -180°; C3-C4-C5-O6 -174°; C4-C5-C7-F8 55°; C3-C4-Si10-C11 -123°,0.0
2,C1-C2-C3-C4 179°; C3-C4-C5-O6 43°; C4-C5-C7-F8 13°; C3-C4-Si10-C11 -169°,12.2
3,C1-C2-C3-C4 -47°; C3-C4-C5-O6 -155°; C4-C5-C7-F8 -74°; C3-C4-Si10-C11 -21°,18.0
4,C1-C2-C3-C4 -46°; C3-C4-C5-O6 -153°; C4-C5-C7-F8 168°; C3-C4-Si10-C11 -22°,25.4

C=C/C=C(/C(=O)C(F)F)c1ccc(F)cc1:

conformer,shape,energy above the lowest (kJ/mol)
1,C1-C2-C3-C4 -178°; C3-C4-C5-O6 176°; C4-C5-C7-F8 -56°; C3-C4-C10-C11 57°,0.0
2,C1-C2-C3-C4 180°; C3-C4-C5-O6 180°; C4-C5-C7-F8 -59°; C3-C4-C10-C11 -90°,2.6
3,C1-C2-C3-C4 -180°; C3-C4-C5-O6 0°; C4-C5-C7-F8 -59°; C3-C4-C10-C11 -89°,6.3
4,C1-C2-C3-C4 178°; C3-C4-C5-O6 -20°; C4-C5-C7-F8 -59°; C3-C4-C10-C11 -67°,9.0
5,C1-C2-C3-C4 178°; C3-C4-C5-O6 -17°; C4-C5-C7-F8 179°; C3-C4-C10-C11 -78°,9.2